# Heats of reaction, calculated (isolated molecules, 298.15 K, ±3 kJ/mol)

reaction	type	reaction enthalpy (kJ/mol)
C=CCC(=O)N(C)CS(C)(=O)=O + O (water) ⇌ CN(CS(C)(=O)=O)C(=O)CCCO	addition of water to the C=C bond	-52
C=CCC(=O)N(C)CS(C)(=O)=O + Br (hydrogen bromide) ⇌ CC(Br)CC(=O)N(C)CS(C)(=O)=O	addition of hydrogen bromide to the C=C bond	-84
C=CCC(=O)N(C)CSC + Br (hydrogen bromide) ⇌ CSCN(C)C(=O)CC(C)Br	addition of hydrogen bromide to the C=C bond	-87
C=CCC(=O)N(C)CSC + O (water) ⇌ C=CCC(=O)O + CNCSC	hydrolysis of the C(=O)-N bond	24
C=CCC(=O)N(C)C[N+](=O)[O-] + ClCl (chlorine) ⇌ C=CCC(=O)N(CCl)C[N+](=O)[O-] + Cl (hydrogen chloride)	chlorination of a saturated carbon	-124
C=CCC(=O)N(C)C[N+](=O)[O-] + O (water) ⇌ C=CCC(=O)O + CNC[N+](=O)[O-]	hydrolysis of the C(=O)-N bond	9